**Proton affinities of CC(C)CC(C)CCO, calculated (isolated molecules, 298.15 K, from a machine-learned potential, ±0.5 kcal/mol)**

ion formed,atom,proton affinity (kcal/mol)
CC(C)CC(C)CC[OH2+],O,191.5